## Effects of one substituent (computed, isolated molecules, 298.15 K, machine-learned potential, ±0.02 eV)

### Bond dissociation enthalpy

substituent: molecule; product; bond dissociation enthalpy (eV)
- formyl: O=CC1CN(C=O)CCO1; O=CC1CN(C=O)C[CH]O1 + [H]; 4.257
- ethyl: CCN1CCOC(C=O)C1; CCN1C[CH]OC(C=O)C1 + [H]; 4.229
- acetoxy: CC(=O)ON1CCOC(C=O)C1; CC(=O)ON1C[CH]OC(C=O)C1 + [H]; 4.250
- trifluoromethyl: O=CC1CN(C(F)(F)F)CCO1; O=CC1CN(C(F)(F)F)C[CH]O1 + [H]; 4.254
- cyano: N#CN1CCOC(C=O)C1; N#CN1C[CH]OC(C=O)C1 + [H]; 4.256
- dimethylamino: CN(C)N1CCOC(C=O)C1; CN(C)N1C[CH]OC(C=O)C1 + [H]; 4.206
- benzyl: O=CC1CN(Cc2ccccc2)CCO1; O=CC1CN(Cc2ccccc2)C[CH]O1 + [H]; 4.323
- acetamido: CC(=O)NN1CCOC(C=O)C1; CC(=O)NN1C[CH]OC(C=O)C1 + [H]; 4.236
- tert-butyl: CC(C)(C)N1CCOC(C=O)C1; CC(C)(C)N1C[CH]OC(C=O)C1 + [H]; 4.195
- isopropyl: CC(C)N1CCOC(C=O)C1; CC(C)N1C[CH]OC(C=O)C1 + [H]; 4.226
- vinyl: C=CN1CCOC(C=O)C1; C=CN1C[CH]OC(C=O)C1 + [H]; 4.230
- carboxy: O=CC1CN(C(=O)O)CCO1; O=CC1CN(C(=O)O)C[CH]O1 + [H]; 4.250
- chloro: O=CC1CN(Cl)CCO1; O=CC1CN(Cl)C[CH]O1 + [H]; 4.274
- mercapto: O=CC1CN(S)CCO1; O=CC1CN(S)C[CH]O1 + [H]; 4.336
- H: O=CC1CNCCO1; O=CC1CNC[CH]O1 + [H]; 4.219
- cyclopropyl: O=CC1CN(C2CC2)CCO1; O=CC1CN(C2CC2)C[CH]O1 + [H]; 4.198
- acetyl: CC(=O)N1CCOC(C=O)C1; CC(=O)N1C[CH]OC(C=O)C1 + [H]; 4.249
- methyl: CN1CCOC(C=O)C1; CN1C[CH]OC(C=O)C1 + [H]; 4.232
- nitro: O=CC1CN([N+](=O)[O-])CCO1; O=CC1CN([N+](=O)[O-])C[CH]O1 + [H]; 4.270
- methoxy: CON1CCOC(C=O)C1; CON1C[CH]OC(C=O)C1 + [H]; 4.232

- phenyl: O=C(C[N+](=O)[O-])OCc1ccccc1; O=C(C[N+](=O)[O-])O[CH]c1ccccc1 + [H]; 4.078
- methyl: CCOC(=O)C[N+](=O)[O-]; C[CH]OC(=O)C[N+](=O)[O-] + [H]; 4.280
- ethyl: CCCOC(=O)C[N+](=O)[O-]; CC[CH]OC(=O)C[N+](=O)[O-] + [H]; 4.299
- hydroxymethyl: O=C(C[N+](=O)[O-])OCCO; O=C(C[N+](=O)[O-])O[CH]CO + [H]; 4.360
- ethynyl: C#CCOC(=O)C[N+](=O)[O-]; C#C[CH]OC(=O)C[N+](=O)[O-] + [H]; 3.833
- carbamoyl: NC(=O)COC(=O)C[N+](=O)[O-]; NC(=O)[CH]OC(=O)C[N+](=O)[O-] + [H]; 4.134
- carboxy: O=C(O)COC(=O)C[N+](=O)[O-]; O=C(O)[CH]OC(=O)C[N+](=O)[O-] + [H]; 4.102
- nitro: O=C(C[N+](=O)[O-])OC[N+](=O)[O-]; O=C(C[N+](=O)[O-])O[CH][N+](=O)[O-] + [H]; 4.387
- cyano: N#CCOC(=O)C[N+](=O)[O-]; N#C[CH]OC(=O)C[N+](=O)[O-] + [H]; 3.972
- vinyl: C=CCOC(=O)C[N+](=O)[O-]; C=C[CH]OC(=O)C[N+](=O)[O-] + [H]; 3.653
- methoxy: COCOC(=O)C[N+](=O)[O-]; CO[CH]OC(=O)C[N+](=O)[O-] + [H]; 4.319
- acetamido: CC(=O)NCOC(=O)C[N+](=O)[O-]; CC(=O)N[CH]OC(=O)C[N+](=O)[O-] + [H]; 4.313
- methylthio: CSCOC(=O)C[N+](=O)[O-]; CS[CH]OC(=O)C[N+](=O)[O-] + [H]; 4.109
- dimethylamino: CN(C)COC(=O)C[N+](=O)[O-]; CN(C)[CH]OC(=O)C[N+](=O)[O-] + [H]; 4.192
- benzyl: O=C(C[N+](=O)[O-])OCCc1ccccc1; O=C(C[N+](=O)[O-])O[CH]Cc1ccccc1 + [H]; 4.342
- 4-methylphenyl: Cc1ccc(COC(=O)C[N+](=O)[O-])cc1; Cc1ccc([CH]OC(=O)C[N+](=O)[O-])cc1 + [H]; 3.803
- methoxycarbonyl: COC(=O)COC(=O)C[N+](=O)[O-]; COC(=O)[CH]OC(=O)C[N+](=O)[O-] + [H]; 4.116
- fluoro: O=C(C[N+](=O)[O-])OCF; O=C(C[N+](=O)[O-])O[CH]F + [H]; 4.439
- isopropyl: CC(C)COC(=O)C[N+](=O)[O-]; CC(C)[CH]OC(=O)C[N+](=O)[O-] + [H]; 4.309
- mercapto: O=C(C[N+](=O)[O-])OCS; O=C(C[N+](=O)[O-])O[CH]S + [H]; 4.234

### Hydrogenation of the C#C bond to C=C with [H][H]

substituent: molecule; product; reaction enthalpy (eV)
- ethyl: CCC#CCS(C)(=O)=O; CCC=CCS(C)(=O)=O; -1.788
- chloromethyl: CS(=O)(=O)CC#CCCl; CS(=O)(=O)CC=CCCl; -1.927
- difluoromethyl: CS(=O)(=O)CC#CC(F)F; CS(=O)(=O)CC=CC(F)F; -2.011
- tert-butyl: CC(C)(C)C#CCS(C)(=O)=O; CC(C)(C)C=CCS(C)(=O)=O; -1.792
- H: C#CCS(C)(=O)=O; C=CCS(C)(=O)=O; -1.875
- 2-oxopropyl: CC(=O)CC#CCS(C)(=O)=O; CC(=O)CC=CCS(C)(=O)=O; -1.834
- phenoxy: CS(=O)(=O)CC#COc1ccccc1; CS(=O)(=O)CC=COc1ccccc1; -2.267